Calculated conformers (gas phase, atoms numbered as in the SMILES, hydrogens last, machine-learned potential, ±0.1 kcal/mol):

**COCCC(=S)OCC(=O)O**

conformer	shape	energy above the lowest (kcal/mol)
1	C1-O2-C3-C4 177°; O2-C3-C4-C5 -56°; C3-C4-C5-S6 -78°; C4-C5-O7-C8 -170°; C5-O7-C8-C9 85°; hydrogen bond O11-H···O2 1.86 Å	0.00
2	C1-O2-C3-C4 -173°; O2-C3-C4-C5 65°; C3-C4-C5-S6 55°; C4-C5-O7-C8 -178°; C5-O7-C8-C9 76°	2.19
3	C1-O2-C3-C4 -179°; O2-C3-C4-C5 60°; C3-C4-C5-S6 -131°; C4-C5-O7-C8 178°; C5-O7-C8-C9 -76°	2.65
4	C1-O2-C3-C4 163°; O2-C3-C4-C5 -73°; C3-C4-C5-S6 -88°; C4-C5-O7-C8 -173°; C5-O7-C8-C9 73°	3.23

**COCCC(=S)OCC(F)(F)F**

conformer	shape	energy above the lowest (kcal/mol)
1	C1-O2-C3-C4 -177°; O2-C3-C4-C5 58°; C3-C4-C5-S6 -130°; C4-C5-O7-C8 -178°; C5-O7-C8-C9 177°	0.00
2	C1-O2-C3-C4 -71°; O2-C3-C4-C5 -53°; C3-C4-C5-S6 -82°; C4-C5-O7-C8 -174°; C5-O7-C8-C9 176°	0.43
3	C1-O2-C3-C4 68°; O2-C3-C4-C5 52°; C3-C4-C5-S6 -116°; C4-C5-O7-C8 -177°; C5-O7-C8-C9 -178°	0.51
4	C1-O2-C3-C4 180°; O2-C3-C4-C5 -179°; C3-C4-C5-S6 -99°; C4-C5-O7-C8 -178°; C5-O7-C8-C9 180°	0.60
5	C1-O2-C3-C4 -78°; O2-C3-C4-C5 -178°; C3-C4-C5-S6 -94°; C4-C5-O7-C8 -177°; C5-O7-C8-C9 179°	1.47